Bond lengths and angles (calculated, isolated molecules, atoms numbered as in the SMILES, hydrogens last):

CN(/C=C/Oc1ccccc1)CC1CC1:

| bond | length (Å) |
| --- | --- |
| C1-N2 | 1.445 |
| N2-C3 | 1.387 |
| C3=C4 | 1.337 |
| C4-O5 | 1.384 |
| O5-C6 | 1.367 |
| C6:C7 | 1.394 |
| C7:C8 | 1.386 |
| C8:C9 | 1.394 |
| C9:C10 | 1.387 |
| C10:C11 | 1.394 |
| N2-C12 | 1.455 |
| C12-C13 | 1.508 |
| C13-C14 | 1.502 |
| C14-C15 | 1.503 |
| C11:C6 | 1.391 |
| C15-C13 | 1.501 |

| angle | value (degrees) |
| --- | --- |
| C1-N2-C3 | 116.2 |
| C1-N2-C12 | 115.5 |
| C3-N2-C12 | 114.7 |
| N2-C3-C4 | 126.5 |
| C3-C4-O5 | 118.6 |
| C4-O5-C6 | 116.8 |
| O5-C6-C7 | 115.9 |
| O5-C6-C11 | 123.6 |
| C7-C6-C11 | 120.4 |
| C6-C7-C8 | 119.7 |
| C7-C8-C9 | 120.5 |
| C8-C9-C10 | 119.3 |
| C9-C10-C11 | 120.9 |
| C10-C11-C6 | 119.2 |

CN(/C=C\Oc1ccccc1)CC=O:

| bond | length (Å) |
| --- | --- |
| C1-N2 | 1.455 |
| N2-C3 | 1.388 |
| C3=C4 | 1.338 |
| C4-O5 | 1.383 |
| O5-C6 | 1.374 |
| C6:C7 | 1.389 |
| C7:C8 | 1.392 |
| C8:C9 | 1.389 |
| C9:C10 | 1.392 |
| C10:C11 | 1.387 |
| N2-C12 | 1.440 |
| C12-C13 | 1.513 |
| C13=O14 | 1.206 |
| C11:C6 | 1.391 |

| angle | value (degrees) |
| --- | --- |
| C1-N2-C3 | 115.0 |
| C1-N2-C12 | 114.7 |
| C3-N2-C12 | 118.6 |
| N2-C3-C4 | 130.6 |
| C3-C4-O5 | 123.8 |
| C4-O5-C6 | 116.3 |
| O5-C6-C7 | 122.7 |
| O5-C6-C11 | 116.3 |
| C7-C6-C11 | 120.9 |
| C6-C7-C8 | 119.0 |
| C7-C8-C9 | 120.8 |
| C8-C9-C10 | 119.5 |
| C9-C10-C11 | 120.4 |
| C10-C11-C6 | 119.4 |

CN(/C=C/Oc1ccccc1)CCN:

| bond | length (Å) |
| --- | --- |
| C1-N2 | 1.447 |
| N2-C3 | 1.392 |
| C3=C4 | 1.337 |
| C4-O5 | 1.382 |
| O5-C6 | 1.368 |
| C6:C7 | 1.390 |
| C7:C8 | 1.394 |
| C8:C9 | 1.387 |
| C9:C10 | 1.394 |
| C10:C11 | 1.386 |
| N2-C12 | 1.459 |
| C12-C13 | 1.524 |
| C13-N14 | 1.455 |
| C11:C6 | 1.394 |

| angle | value (degrees) |
| --- | --- |
| C1-N2-C3 | 115.0 |
| C1-N2-C12 | 114.1 |
| C3-N2-C12 | 114.6 |
| N2-C3-C4 | 126.4 |
| C3-C4-O5 | 118.6 |
| C4-O5-C6 | 116.8 |
| O5-C6-C7 | 123.5 |
| O5-C6-C11 | 116.0 |
| C7-C6-C11 | 120.5 |
| C6-C7-C8 | 119.2 |
| C7-C8-C9 | 120.8 |
| C8-C9-C10 | 119.3 |
| C9-C10-C11 | 120.5 |
| C10-C11-C6 | 119.6 |